Bond lengths and angles, calculated (isolated molecules, atoms numbered as in the SMILES, hydrogens last)

CN(C)[SiH2]OCCc1ccccc1:

bond: length (Å)
C1-N2: 1.449
N2-C3: 1.451
N2-Si4: 1.697
Si4-O5: 1.645
O5-C6: 1.416
C6-C7: 1.522
C7-C8: 1.503
C8:C9: 1.395
C9:C10: 1.391
C10:C11: 1.391
C11:C12: 1.391
C12:C13: 1.391
C13:C8: 1.395

angle: value (degrees)
C1-N2-C3: 113.0
C1-N2-Si4: 122.6
C3-N2-Si4: 122.1
N2-Si4-O5: 118.4
Si4-O5-C6: 123.3
O5-C6-C7: 110.6
C6-C7-C8: 113.3
C7-C8-C9: 120.9
C7-C8-C13: 120.5
C9-C8-C13: 118.5
C8-C9-C10: 120.7
C9-C10-C11: 120.2
C10-C11-C12: 119.5
C11-C12-C13: 120.0

C[C@@H]([C@@H]1CCCNC1)[C@H]1NCOC[C@H](C#N)[C@@H]1C(F)(F)F:

bond: length (Å)
C1-C2: 1.527
C2-C3: 1.540
C3-C4: 1.533
C4-C5: 1.525
C5-C6: 1.517
C6-N7: 1.456
N7-C8: 1.457
C2-C9: 1.543
C9-N10: 1.462
N10-C11: 1.424
C11-O12: 1.428
O12-C13: 1.398
C13-C14: 1.539
C14-C15: 1.466
C15#N16: 1.156
C14-C17: 1.546
C17-C18: 1.523
C18-F19: 1.335
C18-F20: 1.337
C18-F21: 1.343
C8-C3: 1.529
C17-C9: 1.545

angle: value (degrees)
C1-C2-C3: 110.8
C1-C2-C9: 111.6
C3-C2-C9: 111.1
C2-C3-C4: 110.9
C2-C3-C8: 112.5
C4-C3-C8: 108.5
C3-C4-C5: 112.1
C4-C5-C6: 110.5
C5-C6-N7: 108.5
C6-N7-C8: 111.9
N7-C8-C3: 110.5
C2-C9-N10: 110.6
C2-C9-C17: 115.0
N10-C9-C17: 112.1

C[C@@H]([C@H]1CCCNC1)[C@@H]1NCOC[C@H](C#N)[C@@H]1C(F)(F)F:

bond: length (Å)
C1-C2: 1.527
C2-C3: 1.540
C3-C4: 1.528
C4-C5: 1.526
C5-C6: 1.520
C6-N7: 1.459
N7-C8: 1.459
C2-C9: 1.539
C9-N10: 1.458
N10-C11: 1.440
C11-O12: 1.410
O12-C13: 1.413
C13-C14: 1.545
C14-C15: 1.467
C15#N16: 1.156
C14-C17: 1.547
C17-C18: 1.528
C18-F19: 1.335
C18-F20: 1.340
C18-F21: 1.340
C8-C3: 1.527
C17-C9: 1.543

angle: value (degrees)
C1-C2-C3: 112.8
C1-C2-C9: 112.3
C3-C2-C9: 109.4
C2-C3-C4: 112.2
C2-C3-C8: 114.4
C4-C3-C8: 108.8
C3-C4-C5: 110.9
C4-C5-C6: 110.5
C5-C6-N7: 109.3
C6-N7-C8: 111.1
N7-C8-C3: 109.0
C2-C9-N10: 112.0
C2-C9-C17: 117.0
N10-C9-C17: 107.5

COC(=O)[C@@H]1CC[C@H]2C[C@@H](F)C[C@@H]2C1:

bond: length (Å)
C1-O2: 1.431
O2-C3: 1.345
C3=O4: 1.205
C3-C5: 1.507
C5-C6: 1.540
C6-C7: 1.529
C7-C8: 1.516
C8-C9: 1.529
C9-C10: 1.539
C10-F11: 1.400
C10-C12: 1.528
C12-C13: 1.523
C13-C14: 1.515
C14-C5: 1.529
C13-C8: 1.526

angle: value (degrees)
C1-O2-C3: 114.4
O2-C3-O4: 123.1
O2-C3-C5: 111.3
O4-C3-C5: 125.6
C3-C5-C6: 108.8
C3-C5-C14: 111.2
C6-C5-C14: 112.1
C5-C6-C7: 111.9
C6-C7-C8: 109.2
C7-C8-C9: 118.6
C7-C8-C13: 111.2
C9-C8-C13: 103.2
C8-C9-C10: 105.0
C9-C10-F11: 108.9

CCC[P@@](C)n1cc([P@@](C)[C@@H](S)C[N+](=O)[O-])nn1:

bond: length (Å)
C1-C2: 1.522
C2-C3: 1.526
C3-P4: 1.831
P4-C5: 1.824
P4-N6: 1.762
N6:C7: 1.353
C7:C8: 1.375
C8-P9: 1.812
P9-C10: 1.832
P9-C11: 1.862
C11-S12: 1.824
C11-C13: 1.515
C13-N14: 1.503
N14=O15: 1.221
N14-O16: 1.219
C8:N17: 1.375
N17:N18: 1.297
N18:N6: 1.356

angle: value (degrees)
C1-C2-C3: 111.8
C2-C3-P4: 112.6
C3-P4-C5: 100.3
C3-P4-N6: 97.7
C5-P4-N6: 98.8
P4-N6-C7: 127.1
P4-N6-N18: 122.9
C7-N6-N18: 109.7
N6-C7-C8: 105.7
C7-C8-P9: 127.5
C7-C8-N17: 107.1
P9-C8-N17: 125.4
C8-P9-C10: 100.3
C8-P9-C11: 99.1

CCC[P@@](C)n1cc([P@@](C)[C@H](S)C[N+](=O)[O-])nn1:

bond: length (Å)
C1-C2: 1.523
C2-C3: 1.524
C3-P4: 1.835
P4-C5: 1.822
P4-N6: 1.762
N6:C7: 1.352
C7:C8: 1.372
C8-P9: 1.806
P9-C10: 1.830
P9-C11: 1.867
C11-S12: 1.816
C11-C13: 1.523
C13-N14: 1.502
N14=O15: 1.223
N14-O16: 1.220
C8:N17: 1.374
N17:N18: 1.294
N18:N6: 1.362

angle: value (degrees)
C1-C2-C3: 111.1
C2-C3-P4: 119.2
C3-P4-C5: 103.0
C3-P4-N6: 99.6
C5-P4-N6: 98.5
P4-N6-C7: 125.2
P4-N6-N18: 124.9
C7-N6-N18: 109.5
N6-C7-C8: 105.7
C7-C8-P9: 128.7
C7-C8-N17: 107.4
P9-C8-N17: 123.7
C8-P9-C10: 98.9
C8-P9-C11: 98.4